# Enthalpies of homolysis, calculated (isolated molecules, 298.15 K, some bonds left out, machine-learned potential, ±0.02 eV)

## C#CCC(C=C)OCC=CS(C)=O

| bond | radicals formed | enthalpy of homolysis (eV) |
| --- | --- | --- |
| C-C | [C]#C + [CH2]C(C=C)OCC=CS(C)=O | 5.494 |
| C-C | C#C[CH2] + C=C[CH]OCC=CS(C)=O | 2.674 |
| C-C | C#CC[CH]OCC=CS(C)=O + [CH]=C (vinyl radical) | 4.261 |
| C-O | C#CC[CH]C=C + CS(=O)C=CC[O] | 3.208 |
| C-O | C#CCC([O])C=C + [CH2]C=CS(C)=O | 3.162 |
| C-C | C#CCC(C=C)O[CH2] + [CH]=CS(C)=O | 4.271 |
| C-S | [CH]=CCOC(C=C)CC#C + C[S]=O | 2.855 |
| C-S | C#CCC(C=C)OCC=C[S]=O + [CH3] (methyl radical) | 2.217 |
| C-H | [C]#CCC(C=C)OCC=CS(C)=O + [H] (hydrogen atom) | 5.786 |
| C-H | C#C[CH]C(C=C)OCC=CS(C)=O + [H] (hydrogen atom) | 3.923 |
| C-H | C#CC[C](C=C)OCC=CS(C)=O + [H] (hydrogen atom) | 3.669 |
| C-H | C#CCC([C]=C)OCC=CS(C)=O + [H] (hydrogen atom) | 4.748 |
| C-H | [CH]=CC(CC#C)OCC=CS(C)=O + [H] (hydrogen atom) | 4.840 |
| C-H | C#CCC(C=C)O[CH]C=CS(C)=O + [H] (hydrogen atom) | 3.472 |
| C-H | C#CCC(C=C)OC[C]=CS(C)=O + [H] (hydrogen atom) | 4.898 |
| C-H | C#CCC(C=C)OCC=[C]S(C)=O + [H] (hydrogen atom) | 4.829 |
| C-H | C#CCC(C=C)OCC=CS([CH2])=O + [H] (hydrogen atom) | 4.432 |

## N#CCC(=C=O)Cc1ccc([N+](=O)[O-])cc1

| bond | radicals formed | enthalpy of homolysis (eV) |
| --- | --- | --- |
| C-C | [C]#N + [CH2]C(=C=O)Cc1ccc([N+](=O)[O-])cc1 | 4.693 |
| C-C | [CH2]C#N + O=C=[C]Cc1ccc([N+](=O)[O-])cc1 | 3.593 |
| C-C | N#CC[C]=C=O + [CH2]c1ccc([N+](=O)[O-])cc1 | 3.483 |
| C-C | [CH2]C(=C=O)CC#N + O=[N+]([O-])c1cc[c]cc1 | 4.068 |
| C-H | N#C[CH]C(=C=O)Cc1ccc([N+](=O)[O-])cc1 + [H] (hydrogen atom) | 3.552 |
| C-H | N#CCC(=C=O)[CH]c1ccc([N+](=O)[O-])cc1 + [H] (hydrogen atom) | 3.570 |
| C-H | N#CCC(=C=O)Cc1[c]cc([N+](=O)[O-])cc1 + [H] (hydrogen atom) | 4.952 |
| C-H | N#CCC(=C=O)Cc1c[c]c([N+](=O)[O-])cc1 + [H] (hydrogen atom) | 5.017 |

## CC(=O)Nc1cc2ccc(S)cc2o1

| bond | radicals formed | enthalpy of homolysis (eV) |
| --- | --- | --- |
| C-C | [CH3] (methyl radical) + O=[C]Nc1cc2ccc(S)cc2o1 | 3.895 |
| C-N | C[C]=O (acetyl radical) + [NH]c1cc2ccc(S)cc2o1 | 3.075 |
| C-N | CC([NH])=O + Sc1ccc2c[c]oc2c1 | 5.146 |
| C-S | CC(=O)Nc1cc2cc[c]cc2o1 + [SH] (sulfanyl radical) | 3.800 |
| C-H | [CH2]C(=O)Nc1cc2ccc(S)cc2o1 + [H] (hydrogen atom) | 4.231 |
| N-H | CC(=O)[N]c1cc2ccc(S)cc2o1 + [H] (hydrogen atom) | 3.696 |
| C-H | CC(=O)Nc1[c]c2ccc(S)cc2o1 + [H] (hydrogen atom) | 5.281 |
| C-H | CC(=O)Nc1cc2[c]cc(S)cc2o1 + [H] (hydrogen atom) | 4.924 |
| C-H | CC(=O)Nc1cc2c[c]c(S)cc2o1 + [H] (hydrogen atom) | 4.908 |
| S-H | CC(=O)Nc1cc2ccc([S])cc2o1 + [H] (hydrogen atom) | 3.355 |
| C-H | CC(=O)Nc1cc2ccc(S)[c]c2o1 + [H] (hydrogen atom) | 4.990 |

## C#CCN=CCCC

| bond | radicals formed | enthalpy of homolysis (eV) |
| --- | --- | --- |
| C-C | [C]#C + [CH2]N=CCCC | 4.824 |
| C-N | C#C[CH2] + CCCC=[N] | 2.664 |
| C-C | [CH]=NCC#C + [CH2]CC | 3.943 |
| C-C | C#CCN=C[CH2] + [CH2]C (ethyl radical) | 3.396 |
| C-C | C#CCN=CC[CH2] + [CH3] (methyl radical) | 3.891 |
| C-H | [C]#CCN=CCCC + [H] (hydrogen atom) | 5.781 |
| C-H | C#C[CH]N=CCCC + [H] (hydrogen atom) | 3.475 |
| C-H | C#CCN=[C]CCC + [H] (hydrogen atom) | 4.208 |
| C-H | C#CCN=C[CH]CC + [H] (hydrogen atom) | 3.812 |
| C-H | C#CCN=CC[CH]C + [H] (hydrogen atom) | 4.286 |
| C-H | C#CCN=CCC[CH2] + [H] (hydrogen atom) | 4.393 |

## COCCCCC(C)(C)C

| bond | radicals formed | enthalpy of homolysis (eV) |
| --- | --- | --- |
| C-O | [CH3] (methyl radical) + CC(C)(C)CCCC[O] | 3.626 |
| C-O | C[O] (methoxy radical) + [CH2]CCCC(C)(C)C | 3.728 |
| C-C | [CH2]OC + [CH2]CCC(C)(C)C | 3.756 |
| C-C | [CH2]COC + [CH2]CC(C)(C)C | 3.868 |
| C-C | [CH2]CCOC + [CH2]C(C)(C)C | 3.855 |
| C-C | [CH2]CCCOC + C[C](C)C (tert-butyl radical) | 3.719 |
| C-C | COCCCC[C](C)C + [CH3] (methyl radical) | 3.767 |
| C-H | [CH2]OCCCCC(C)(C)C + [H] (hydrogen atom) | 4.193 |
| C-H | CO[CH]CCCC(C)(C)C + [H] (hydrogen atom) | 4.127 |
| C-H | COC[CH]CCC(C)(C)C + [H] (hydrogen atom) | 4.340 |
| C-H | COCC[CH]CC(C)(C)C + [H] (hydrogen atom) | 4.261 |
| C-H | COCCC[CH]C(C)(C)C + [H] (hydrogen atom) | 4.301 |
| C-H | [CH2]C(C)(C)CCCCOC + [H] (hydrogen atom) | 4.424 |

## CC(C)(C)c1cc(Br)oc1C(N)=O

| bond | radicals formed | enthalpy of homolysis (eV) |
| --- | --- | --- |
| C-C | [CH3] (methyl radical) + C[C](C)c1cc(Br)oc1C(N)=O | 3.368 |
| C-C | C[C](C)C (tert-butyl radical) + NC(=O)c1[c]cc(Br)o1 | 4.693 |
| C-Br | CC(C)(C)c1c[c]oc1C(N)=O + [Br] (bromine atom) | 3.719 |
| C-C | CC(C)(C)c1[c]oc(Br)c1 + N[C]=O | 4.747 |
| C-N | CC(C)(C)c1cc(Br)oc1[C]=O + [NH2] (amino radical) | 4.338 |
| C-H | [CH2]C(C)(C)c1cc(Br)oc1C(N)=O + [H] (hydrogen atom) | 4.443 |
| C-H | CC(C)(C)c1[c]c(Br)oc1C(N)=O + [H] (hydrogen atom) | 5.225 |
| N-H | CC(C)(C)c1cc(Br)oc1C([NH])=O + [H] (hydrogen atom) | 4.945 |

## CC(C)(C)CCON=O

| bond | radicals formed | enthalpy of homolysis (eV) |
| --- | --- | --- |
| C-C | [CH3] (methyl radical) + C[C](C)CCON=O | 3.745 |
| C-C | C[C](C)C (tert-butyl radical) + [CH2]CON=O | 3.758 |
| C-C | [CH2]C(C)(C)C + [CH2]ON=O | 3.789 |
| C-O | [CH2]CC(C)(C)C + [O]N=O | 2.575 |
| N-O | CC(C)(C)CC[O] + [N]=O | 1.804 |
| C-H | [CH2]C(C)(C)CCON=O + [H] (hydrogen atom) | 4.416 |
| C-H | CC(C)(C)[CH]CON=O + [H] (hydrogen atom) | 4.312 |

## CC(C)c1cccc(NC(=O)CC#N)c1

| bond | radicals formed | enthalpy of homolysis (eV) |
| --- | --- | --- |
| C-C | [CH3] (methyl radical) + C[CH]c1cccc(NC(=O)CC#N)c1 | 3.338 |
| C-C | C[CH]C (isopropyl radical) + N#CCC(=O)Nc1c[c]ccc1 | 4.394 |
| C-N | CC(C)c1c[c]ccc1 + N#CCC([NH])=O | 4.924 |
| C-N | CC(C)c1cccc([NH])c1 + N#CC[C]=O | 3.798 |
| C-C | CC(C)c1cccc(N[C]=O)c1 + [CH2]C#N | 3.453 |
| C-C | [CH2]C(=O)Nc1cccc(C(C)C)c1 + [C]#N | 5.035 |
| C-H | [CH2]C(C)c1cccc(NC(=O)CC#N)c1 + [H] (hydrogen atom) | 4.416 |
| C-H | C[C](C)c1cccc(NC(=O)CC#N)c1 + [H] (hydrogen atom) | 3.770 |
| C-H | CC(C)c1[c]ccc(NC(=O)CC#N)c1 + [H] (hydrogen atom) | 4.902 |
| C-H | CC(C)c1c[c]cc(NC(=O)CC#N)c1 + [H] (hydrogen atom) | 4.892 |
| C-H | CC(C)c1cc[c]c(NC(=O)CC#N)c1 + [H] (hydrogen atom) | 4.932 |
| N-H | CC(C)c1cccc([N]C(=O)CC#N)c1 + [H] (hydrogen atom) | 4.229 |
| C-H | CC(C)c1cccc(NC(=O)[CH]C#N)c1 + [H] (hydrogen atom) | 3.959 |
| C-H | CC(C)c1[c]c(NC(=O)CC#N)ccc1 + [H] (hydrogen atom) | 4.881 |